**Reaction energies, computed (gas phase, 298.15 K, ±2 kJ/mol)**

reaction: type | reaction enthalpy (kJ/mol)
- CS(=O)C=CCN + Br = CS(=O)CC(Br)CN: addition of hydrogen bromide to the C=C bond | -79
- CS(=O)C=CCN + ClCl = CS(=O)C=CC(N)Cl + Cl: chlorination of a saturated carbon | -140
- CS(=O)C=CN + C=CC=C = CS(=O)C1CC=CCC1N: Diels-Alder reaction with 1,3-butadiene | -140
- CS(=O)C=CN + O = CS(=O)C(O)CN: addition of water to the C=C bond | -22
- CS(=O)C=CS + O = CS(=O)CC(O)S: addition of water to the C=C bond | -51
- CS(=O)C=CS + Br = CS(=O)CC(S)Br: addition of hydrogen bromide to the C=C bond | -57
- CSC=CB(O)O + ClCl = OB(O)C=CSCCl + Cl: chlorination of a saturated carbon | -109
- CSC=CB(O)O + BrBr = CSC(Br)C(Br)B(O)O: addition of bromine to the C=C bond | -99
- CSC=CCC(C)=O + C#N = CSC=CCC(C)(O)C#N: addition of hydrogen cyanide to the carbonyl group | -51
- CSC=CCC(C)=O + CN = CN=C(C)CC=CSC + O: imine formation with methylamine | -1
- CSC=CCCO + O = CSCC(O)CCO: addition of water to the C=C bond | -47
- CSC=CCCO + BrBr = CSC(Br)C(Br)CCO: addition of bromine to the C=C bond | -107